Computed geometry (gas phase, Å, at the energy minimum)

N[C@H]1C[C@H]2CCC[C@H]2CN1C=O, C9H16N2O

Rotational constants (GHz): 1.966, 0.615, 0.513

28
N[C@H]1C[C@H]2CCC[C@H]2CN1C=O
N 0.7012 2.4942 -1.8923
C -0.1185 1.5786 -1.1375
C 0.2701 0.1411 -1.4399
C -0.5041 -0.8608 -0.5937
C -0.0139 -2.3091 -0.7518
C -0.2267 -2.9372 0.6236
C 0.2018 -1.8154 1.5667
C -0.3959 -0.5543 0.9317
C 0.4116 0.7108 1.1770
N -0.0661 1.7824 0.3238
C -0.6005 2.9147 0.8272
O -1.0747 3.8124 0.1519
H 0.4063 3.4419 -1.6941
H 1.6722 2.4058 -1.6203
H -1.1523 1.7587 -1.4374
H 1.3446 0.0209 -1.2666
H 0.1054 -0.0347 -2.5019
H -1.5558 -0.8061 -0.8834
H -0.5234 -2.8377 -1.5560
H 1.0544 -2.3089 -0.9847
H 0.3344 -3.8590 0.7676
H -1.2849 -3.1630 0.7728
H 1.2938 -1.7452 1.5696
H -0.1209 -1.9622 2.5966
H -1.3994 -0.3893 1.3292
H 0.3317 1.0397 2.2134
H 1.4708 0.5209 0.9822
H -0.5611 2.9609 1.9264

N[C@H]1C[C@H]2CCC[C@@H]2CN1C=O, C9H16N2O

Rotational constants (GHz): 2.077, 0.598, 0.483

28
N[C@H]1C[C@H]2CCC[C@@H]2CN1C=O
N 0.2930 1.5454 2.7985
C -0.0263 1.3254 1.4148
C 1.1791 0.6488 0.7647
C 0.8902 0.1436 -0.6280
C 1.9622 -0.6776 -1.3345
C 1.1811 -1.4716 -2.4098
C -0.3152 -1.3737 -2.0135
C -0.2896 -0.8134 -0.5961
C -1.5153 -0.0833 -0.1132
N -1.2697 0.5264 1.2007
C -2.3925 0.8597 1.8977
O -2.4888 1.6973 2.7760
H -0.4991 1.9553 3.2744
H 0.4962 0.6614 3.2472
H -0.1916 2.3032 0.9501
H 1.9990 1.3657 0.7889
H 1.4713 -0.1991 1.3933
H 0.6116 0.9885 -1.2725
H 2.4186 -1.3603 -0.6145
H 2.7594 -0.0681 -1.7572
H 1.5121 -2.5079 -2.4461
H 1.3443 -1.0529 -3.4012
H -0.8352 -0.6724 -2.6701
H -0.8316 -2.3296 -2.0860
H -0.0529 -1.6149 0.1134
H -2.3773 -0.7438 -0.0160
H -1.7724 0.6904 -0.8483
H -3.2606 0.2577 1.5871